Conformers, computed (isolated molecules, atoms numbered as in the SMILES, hydrogens last, ±0.1 kcal/mol)

CCCCCCCF:

conformer: shape | relative energy (kcal/mol)
- 1: C1-C2-C3-C4 180°; C2-C3-C4-C5 -180°; C3-C4-C5-C6 180°; C4-C5-C6-C7 180°; C5-C6-C7-F8 179° | 0.00
- 2: C1-C2-C3-C4 65°; C2-C3-C4-C5 176°; C3-C4-C5-C6 -180°; C4-C5-C6-C7 180°; C5-C6-C7-F8 -63° | 0.34
- 3: C1-C2-C3-C4 -176°; C2-C3-C4-C5 -65°; C3-C4-C5-C6 -172°; C4-C5-C6-C7 -64°; C5-C6-C7-F8 -60° | 0.76
- 4: C1-C2-C3-C4 180°; C2-C3-C4-C5 -175°; C3-C4-C5-C6 -59°; C4-C5-C6-C7 -60°; C5-C6-C7-F8 -176° | 1.02
- 5: C1-C2-C3-C4 -175°; C2-C3-C4-C5 -60°; C3-C4-C5-C6 -56°; C4-C5-C6-C7 -60°; C5-C6-C7-F8 -175° | 1.28

CC#CCc1cccc(CC(C)=O)c1:

- 1: C3-C4-C5-C6 162°; C8-C9-C10-C11 -66°; C9-C10-C11-C12 -76° | 0.00
- 2: C3-C4-C5-C6 8°; C8-C9-C10-C11 -109°; C9-C10-C11-C12 77° | 0.09
- 3: C3-C4-C5-C6 17°; C8-C9-C10-C11 114°; C9-C10-C11-C12 -77° | 0.12
- 4: C3-C4-C5-C6 -6°; C8-C9-C10-C11 109°; C9-C10-C11-C12 -58° | 0.22
- 5: C3-C4-C5-C6 99°; C8-C9-C10-C11 -69°; C9-C10-C11-C12 -61° | 0.59